Tautomeric equilibria (computed, gas phase, 298.15 K, from a machine-learned potential, ±0.7 kcal/mol)

tautomer A	tautomer B	ΔH (A to B) (kcal/mol)	ΔG (A to B) (kcal/mol)	B at equilibrium (%)
CC(=O)NCOC(=O)c1cccc(NC(C)=O)c1	C=C(O)NCOC(=O)c1cccc(N=C(C)O)c1	35.4	36.4	<1
CC(=O)NCOC(=O)c1cccc(NC(C)=O)c1	C=C(O)Nc1cccc(C(=O)OCN=C(C)O)c1	37.5	39.1	<1
CC(=O)NCOC(=O)c1cccc(NC(C)=O)c1	C=C(O)NCOC(=O)c1cccc(NC(C)=O)c1	24.4	25.2	<1
CC(=O)NCOC(=O)c1cccc(NC(C)=O)c1	CC(=O)NCOC(=O)c1cccc(N=C(C)O)c1	9.9	10.5	<1
CC(=O)NCOC(=O)c1cccc(OC(C)=O)c1	CC(=O)Oc1cccc(C(=O)OCN=C(C)O)c1	14.5	15.0	<1
CC(=O)NCOC(=O)c1cccc(OC(C)=O)c1	C=C(O)Oc1cccc(C(=O)OCNC(C)=O)c1	24.6	25.0	<1
CC(=O)NCOC(=O)c1cccc(OC(C)=O)c1	C=C(O)Oc1cccc(C(=O)OCN=C(C)O)c1	39.1	40.9	<1
CC(=O)NCOC(=O)c1cccc(OC(C)=O)c1	C=C(O)NCOC(=O)c1cccc(OC(=C)O)c1	49.3	50.7	<1
CC(=O)NCOC(=O)c1cccc([N+](=O)[O-])c1	CC(O)=NCOC(=O)c1cccc([N+](=O)[O-])c1	13.3	14.5	<1
CC(=O)NCOC(=O)c1cccc([N+](=O)[O-])c1	C=C(O)NCOC(=O)c1cccc([N+](=O)[O-])c1	25.4	25.8	<1
CC(=O)Nc1cccc(C(=O)OCBr)c1	CC(O)=Nc1cccc(C(=O)OCBr)c1	9.8	10.4	<1
CC(=O)Nc1cccc(C(=O)OCBr)c1	C=C(O)Nc1cccc(C(=O)OCBr)c1	23.0	23.8	<1
CC(=O)Nc1cccc(C(=O)OCC#N)c1	CC(O)=Nc1cccc(C(=O)OCC#N)c1	9.8	10.4	<1
CC(=O)Nc1cccc(C(=O)OCC#N)c1	C=C(O)Nc1cccc(C(=O)OCC#N)c1	24.3	24.9	<1
CC(=O)Nc1cccc(C(=O)OCC(=O)O)c1	C=C(O)Nc1cccc(C(=O)OCC(=O)O)c1	24.4	25.0	<1
CC(=O)Nc1cccc(C(=O)OCC(=O)O)c1	CC(=O)Nc1cccc(C(=O)OC=C(O)O)c1	24.6	24.8	<1
CC(=O)Nc1cccc(C(=O)OCC(=O)O)c1	CC(O)=Nc1cccc(C(=O)OC=C(O)O)c1	34.3	35.0	<1
CC(=O)Nc1cccc(C(=O)OCC(=O)O)c1	CC(O)=Nc1cccc(C(=O)OCC(=O)O)c1	9.8	10.4	<1
CC(=O)Nc1cccc(C(=O)OCC(N)=O)c1	CC(O)=Nc1cccc(C(=O)OC=C(N)O)c1	35.3	35.9	<1
CC(=O)Nc1cccc(C(=O)OCC(N)=O)c1	C=C(O)Nc1cccc(C(=O)OCC(N)=O)c1	26.5	27.3	<1
CC(=O)Nc1cccc(C(=O)OCC(N)=O)c1	CC(=O)Nc1cccc(C(=O)OCC(=N)O)c1	12.6	13.2	<1
CC(=O)Nc1cccc(C(=O)OCC(N)=O)c1	CC(O)=Nc1cccc(C(=O)OCC(=N)O)c1	22.5	23.6	<1
CC(=O)Nc1cccc(C(=O)OCCN)c1	CC(O)=Nc1cccc(C(=O)OCCN)c1	11.4	12.1	<1
CC(=O)Nc1cccc(C(=O)OCCN)c1	C=C(O)Nc1cccc(C(=O)OCCN)c1	24.7	25.5	<1
CC(=O)Nc1cccc(C(=O)OCCO)c1	CC(O)=Nc1cccc(C(=O)OCCO)c1	9.9	10.8	<1
CC(=O)Nc1cccc(C(=O)OCCO)c1	C=C(O)Nc1cccc(C(=O)OCCO)c1	24.3	25.2	<1
CC(=O)Nc1cccc(C(=O)OCF)c1	C=C(O)Nc1cccc(C(=O)OCF)c1	25.0	25.7	<1
CC(=O)Nc1cccc(C(=O)OCF)c1	CC(O)=Nc1cccc(C(=O)OCF)c1	9.9	10.4	<1
CC(=O)Nc1cccc(C(=O)OCOC(C)=O)c1	C=C(O)OCOC(=O)c1cccc(NC(C)=O)c1	27.5	27.9	<1
CC(=O)Nc1cccc(C(=O)OCOC(C)=O)c1	C=C(O)Nc1cccc(C(=O)OCOC(C)=O)c1	25.3	25.9	<1
CC(=O)Nc1cccc(C(=O)OCOC(C)=O)c1	CC(=O)OCOC(=O)c1cccc(N=C(C)O)c1	9.9	10.5	<1
CC(=O)Nc1cccc(C(=O)OCOC(C)=O)c1	C=C(O)Nc1cccc(C(=O)OCOC(=C)O)c1	49.8	51.1	<1